Enthalpies of isomers (calculated, isolated molecules, 298.15 K)

C15H14F5NO3 (±1.4 kJ/mol):

isomer: ΔH relative to the lowest isomer listed (kJ/mol)
- C=C([C@H](F)[C@](C)(CC(F)(F)F)c1cc(C(C)=O)ccc1F)[N+](=O)[O-]: 0
- C=C([C@H](F)[C@@](C)(CC(F)(F)F)c1cc(C(C)=O)ccc1F)[N+](=O)[O-]: 7

C6H10F2O3 (±2 kJ/mol):

- CC(=O)O[C@H](CCO)C(F)F: 0
- O=C(CCO)C[C@H](O)C(F)F: 45
- CO[C@](O)(CC(C)=O)C(F)F: 50
- O=C(CCCO)[C@H](O)C(F)F: 57
- O[C@H]([C@@H](O)CC(F)F)[C@H]1CO1: 147
- O[C@H](C[C@@H]1CO1)[C@H](O)C(F)F: 154

C12H12F2O2 (±3 kJ/mol):

- O=C1OC[C@H](Cc2ccccc2)[C@H]1C(F)F: 0
- Cc1ccc([C@H](O)/C=C/C(=O)C(F)F)cc1: 119
- C=C[C@H](O/C=C/C(F)F)Oc1ccccc1: 212

C15H17N4OPS (±4 kJ/mol):

- CC(=O)NC[P@](C)Sc1ccnc(/N=N/c2ccccc2)c1: 0
- COc1c(C#Cc2nccnn2)cc(N)cc1[P@](C)CSC: 278

C7H11NO4 (±2 kJ/mol):

- CC(=O)NCC(=O)C[C@H](O)C=O: 0
- NC(=O)[C@H](O)CC(=O)C[C@H]1CO1: 66
- NC(=O)CC(=O)C[C@H](O)[C@H]1CO1: 75
- COC(=O)C(CC#N)(OC)OC: 111
- C=C(C)[C@H](O)CC(=O)C[N+](=O)[O-]: 331

C14H19N3O2 (±1.2 kJ/mol):

- C#CNCC/C(=C/[C@H]1CCC[C@@H]1CO)c1conn1: 0
- C#CNCC/C(=C\[C@H]1CCC[C@@H]1CO)c1conn1: 9
- C#CNCC/C(=C/[C@H]1CCC[C@H]1CO)c1conn1: 21
- C#CNCC/C(=C\[C@H]1CCC[C@H]1CO)c1conn1: 22

C16H23N5O (±1.3 kJ/mol):

- CC(C)(CCCO)[C@H]1C[C@@H](Cc2cnccn2)c2n[nH]nc21: 0
- CC(C)(CCCO)[C@H]1C[C@H](Cc2cnccn2)c2n[nH]nc21: 7

C7H7NO2S (±0.9 kJ/mol):

- O=C(O)[C@H]1N[C@@H]1c1cccs1: 0
- O=C(O)[C@H]1N[C@H]1c1cccs1: 10